## Electron affinities of radicals, calculated (isolated molecules, 298.15 K, machine-learned potential, ±0.02 eV)

radical	anion	electron affinity (eV)
CSCOC(=S)C[CH]C(C)=O	CSCOC(=S)C[CH-]C(C)=O	2.362
[CH2]C(=O)CCC(=S)OCSC	[CH2-]C(=O)CCC(=S)OCSC	2.219
C[Si](C)(C)CC(=S)OCB([O])O	C[Si](C)(C)CC(=S)OCB([O-])O	3.310